Reaction thermochemistry (computed, isolated molecules, 298.15 K, ±0.7 kcal/mol)

reaction	reaction enthalpy (kcal/mol)	ΔG (kcal/mol)	log10 K
CSc1cnc(SC)o1 + O[N+](=O)[O-] = CSc1nc([N+](=O)[O-])c(SC)o1 + O	-25.3	-23.5	17.2
O=CCNc1cccc(O)c1 + OO = O=C(O)CNc1cccc(O)c1 + O	-87.7	-86.3	63.3
NCc1ccc(-c2ccc([N+](=O)[O-])cc2)cc1 + O[N+](=O)[O-] = NCc1ccc(-c2ccc([N+](=O)[O-])cc2)c([N+](=O)[O-])c1 + O	-25.8	-24.2	17.7
CC(C)c1cccc(C(=O)CS(C)(=O)=O)c1 + ClCl = CC(C)c1cc(Cl)cc(C(=O)CS(C)(=O)=O)c1 + Cl	-29.0	-28.3	20.8
OCC(Cl)c1ccccc1 + ClCl = OCC(Cl)c1cccc(Cl)c1 + Cl	-29.1	-28.5	20.9
C#CC1CCCC(S(C)(=O)=O)N1 + ClCl = C#CC1(Cl)CCCC(S(C)(=O)=O)N1 + Cl	-31.7	-31.0	22.7